# Bond dissociation enthalpy by substituent, computed (isolated molecules, 298.15 K, ±0.02 eV)

substituent: molecule | product | bond dissociation enthalpy (eV)
methylthio: CSCOC(=O)CN=[N+]=[N-] | CSCOC(=O)[CH]N=[N+]=[N-] + [H] | 3.605
isopropyl: CC(C)COC(=O)CN=[N+]=[N-] | CC(C)COC(=O)[CH]N=[N+]=[N-] + [H] | 3.605
formyl: [N-]=[N+]=NCC(=O)OCC=O | [N-]=[N+]=N[CH]C(=O)OCC=O + [H] | 3.694
fluoro: [N-]=[N+]=NCC(=O)OCF | [N-]=[N+]=N[CH]C(=O)OCF + [H] | 3.585
hydroxy: [N-]=[N+]=NCC(=O)OCO | [N-]=[N+]=N[CH]C(=O)OCO + [H] | 3.593
chloro: [N-]=[N+]=NCC(=O)OCCl | [N-]=[N+]=N[CH]C(=O)OCCl + [H] | 3.624
ethyl: CCCOC(=O)CN=[N+]=[N-] | CCCOC(=O)[CH]N=[N+]=[N-] + [H] | 3.601
H: COC(=O)CN=[N+]=[N-] | COC(=O)[CH]N=[N+]=[N-] + [H] | 3.605